# Reaction enthalpies from bond strengths (computed, isolated molecules, 298.15 K, bond dissociation enthalpies in kJ/mol, ±2 kJ/mol)

C#CNc1n[nH]c(F)n1 + ammonia, N → NNc1n[nH]c(F)n1 + acetylene, C#C
Broken: N-C in C#CNc1n[nH]c(F)n1 452, N-H in ammonia, N 449
Formed: N-N in NNc1n[nH]c(F)n1 245, C-H in acetylene, C#C 557
ΔH = 901 - 802 = 99 kJ/mol